Calculated isomers (isolated molecules, 298.15 K, ±0.5 kcal/mol)

C4H9BrOS:

isomer,relative enthalpy (kcal/mol)
CC[C@@H](Br)[S@](C)=O,10.0
OCCC[C@@H](S)Br,0.0

C8H8BrCl:

isomer,relative enthalpy (kcal/mol)
Cl[C@@H](Br)Cc1ccccc1,3.9
ClCCc1cccc(Br)c1,2.2
ClCc1cccc(CBr)c1,1.8
Clc1ccc(CCBr)cc1,1.2
Clc1cccc(CCBr)c1,1.1
C[C@@H](Br)c1ccc(Cl)cc1,0.0

C8H15NO4S2:

isomer,relative enthalpy (kcal/mol)
CC(=O)N[C@@H]1SCC[C@@H]1S(=O)(=O)CCO,0.8
CS[C@@H](CC(C)=O)C(=O)NCS(C)(=O)=O,0.0